## Enthalpies of isomers (computed, isolated molecules, 298.15 K)

### C7H5N7O4S (±0.3 kcal/mol)

| isomer | enthalpy above the lowest of these (kcal/mol) |
| --- | --- |
| COC(=O)c1nn(/C=N\c2nnns2)cc1[N+](=O)[O-] | 5.5 |
| COC(=O)c1nn(/C=N/c2nnns2)cc1[N+](=O)[O-] | 0.0 |

### C13H9ClN4O3S (±0.3 kcal/mol)

| isomer | enthalpy above the lowest of these (kcal/mol) |
| --- | --- |
| O=S(=O)(Nc1coc2ccccc12)/C(Cl)=C/c1cncnn1 | 0.0 |
| O=S(=O)(Nc1coc2ccccc12)/C(Cl)=C\c1cncnn1 | 1.4 |

### C13H19N3O2 (±0.3 kcal/mol)

| isomer | enthalpy above the lowest of these (kcal/mol) |
| --- | --- |
| CNc1c(C)cccc1CCNC(=O)C/C=N/O | 2.4 |
| CNc1c(C)cccc1CCNC(=O)C/C=N\O | 0.0 |

### C13H15F3 (±0.3 kcal/mol)

| isomer | enthalpy above the lowest of these (kcal/mol) |
| --- | --- |
| Cc1ccc([C@H]2CC[C@@H](C(F)(F)F)C2)cc1 | 0.0 |
| Cc1ccc([C@H]2CC[C@H](C(F)(F)F)C2)cc1 | 0.1 |

### C11H11NO (±0.2 kcal/mol)

| isomer | enthalpy above the lowest of these (kcal/mol) |
| --- | --- |
| N#C[C@H]1CCC=C[C@@H]1c1ccco1 | 0.0 |
| N#C[C@H]1CCC=C[C@H]1c1ccco1 | 0.9 |

### C11H13FS2 (±0.6 kcal/mol)

| isomer | enthalpy above the lowest of these (kcal/mol) |
| --- | --- |
| C=C(C)CSSCc1ccc(F)cc1 | 0.0 |
| C=CCCSSCc1ccc(F)cc1 | 4.7 |